Computed reaction energies (gas phase, 298.15 K, from a machine-learned potential, ±0.6 kcal/mol)

reaction: heat of reaction (kcal/mol) | Gibbs energy of reaction (kcal/mol)
c1cc2c(nn1)NCC2 + chlorine, ClCl = Clc1cnnc2c1CCN2 + hydrogen chloride, Cl: -29.6 | -29.2
c1cc2c(nn1)NCC2 + chlorine, ClCl = Clc1cc2c(nn1)NCC2 + hydrogen chloride, Cl: -29.3 | -28.8
c1cc2c(nn1)NCC2 + nitric acid, O[N+](=O)[O-] = O=[N+]([O-])c1cnnc2c1CCN2 + water, O: -27.6 | -26.4
c1cc2c(nn1)NCC2 + nitric acid, O[N+](=O)[O-] = O=[N+]([O-])c1cc2c(nn1)NCC2 + water, O: -27.9 | -26.7
c1cc2c(nn1)NCO2 + nitric acid, O[N+](=O)[O-] = O=[N+]([O-])c1cc2c(nn1)NCO2 + water, O: -26.8 | -25.5
c1cc2c(nn1)NCO2 + chlorine, ClCl = Clc1cc2c(nn1)NCO2 + hydrogen chloride, Cl: -28.9 | -28.5
c1cc2c(nn1)NCO2 + nitric acid, O[N+](=O)[O-] = O=[N+]([O-])c1cnnc2c1OCN2 + water, O: -23.6 | -22.5
c1cc2c(nn1)NCO2 + chlorine, ClCl = ClC1Nc2nnccc2O1 + hydrogen chloride, Cl: -34.7 | -34.0
c1cc2c(o1)COCO2 + chlorine, ClCl = ClC1OCc2occc2O1 + hydrogen chloride, Cl: -32.6 | -32.0
c1cc2c(o1)COCO2 + chlorine, ClCl = ClC1OCOc2ccoc21 + hydrogen chloride, Cl: -33.0 | -32.4
c1cc2c(o1)COCO2 + nitric acid, O[N+](=O)[O-] = O=[N+]([O-])c1cc2c(o1)COCO2 + water, O: -25.4 | -24.2
c1cc2c(o1)COCO2 + nitric acid, O[N+](=O)[O-] = O=[N+]([O-])c1coc2c1OCOC2 + water, O: -24.0 | -22.9
c1cc2c(o1)NCC2 + nitric acid, O[N+](=O)[O-] = O=[N+]([O-])c1cc2c(o1)NCC2 + water, O: -28.4 | -27.1
c1cc2c(o1)NCC2 + chlorine, ClCl = ClC1CNc2occc21 + hydrogen chloride, Cl: -31.2 | -30.7
c1cc2c(o1)NCC2 + nitric acid, O[N+](=O)[O-] = O=[N+]([O-])c1coc2c1CCN2 + water, O: -28.5 | -27.4
c1cc2c(o1)NCC2 + chlorine, ClCl = Clc1cc2c(o1)NCC2 + hydrogen chloride, Cl: -26.4 | -26.0
c1cc2c(o1)OCC2 + chlorine, ClCl = ClC1COc2occc21 + hydrogen chloride, Cl: -30.9 | -30.3
c1cc2c(s1)CCCC2 + chlorine, ClCl = ClC1CCc2ccsc2C1 + hydrogen chloride, Cl: -31.5 | -31.0
c1cc2c(s1)CCCC2 + chlorine, ClCl = Clc1csc2c1CCCC2 + hydrogen chloride, Cl: -29.1 | -28.7
c1cc2c(s1)CCCC2 + nitric acid, O[N+](=O)[O-] = O=[N+]([O-])c1cc2c(s1)CCCC2 + water, O: -27.8 | -26.5
c1cc2c(s1)CCCC2 + nitric acid, O[N+](=O)[O-] = O=[N+]([O-])c1csc2c1CCCC2 + water, O: -29.7 | -28.2
c1cc2c(s1)CCO2 + nitric acid, O[N+](=O)[O-] = O=[N+]([O-])c1csc2c1OCC2 + water, O: -26.0 | -24.9
c1cc2c(s1)CCO2 + chlorine, ClCl = ClC1Cc2sccc2O1 + hydrogen chloride, Cl: -32.1 | -31.5
c1cc2c(s1)CNCC2 + nitric acid, O[N+](=O)[O-] = O=[N+]([O-])c1csc2c1CCNC2 + water, O: -29.4 | -28.0
c1cc2c(s1)CNCC2 + chlorine, ClCl = Clc1cc2c(s1)CNCC2 + hydrogen chloride, Cl: -25.6 | -25.2
c1cc2c(s1)CNCC2 + nitric acid, O[N+](=O)[O-] = O=[N+]([O-])c1cc2c(s1)CNCC2 + water, O: -27.4 | -26.1
c1cc2c(s1)CNCC2 + chlorine, ClCl = Clc1csc2c1CCNC2 + hydrogen chloride, Cl: -29.0 | -28.5
c1cc2c(s1)NCN2 + nitric acid, O[N+](=O)[O-] = O=[N+]([O-])c1csc2c1NCN2 + water, O: -30.8 | -29.4
c1cc2c(s1)NCN2 + chlorine, ClCl = Clc1cc2c(s1)NCN2 + hydrogen chloride, Cl: -25.5 | -25.1
c1cc2c(s1)NCN2 + chlorine, ClCl = Clc1csc2c1NCN2 + hydrogen chloride, Cl: -29.4 | -29.0
c1cc2c(s1)NCN2 + nitric acid, O[N+](=O)[O-] = O=[N+]([O-])c1cc2c(s1)NCN2 + water, O: -29.6 | -28.3
c1cc2c(s1)SCC2 + chlorine, ClCl = ClC1Cc2ccsc2S1 + hydrogen chloride, Cl: -28.7 | -28.2
c1cc2c(s1)SCC2 + nitric acid, O[N+](=O)[O-] = O=[N+]([O-])c1cc2c(s1)SCC2 + water, O: -27.9 | -26.5
c1cc2c(s1)SCC2 + chlorine, ClCl = Clc1cc2c(s1)SCC2 + hydrogen chloride, Cl: -25.4 | -25.1
c1cc2c(s1)SCC2 + nitric acid, O[N+](=O)[O-] = O=[N+]([O-])c1csc2c1CCS2 + water, O: -29.4 | -28.2
c1cc2ccoc2cn1 + nitric acid, O[N+](=O)[O-] = O=[N+]([O-])c1cc2ccncc2o1 + water, O: -23.0 | -21.9
c1cc2ccoc2cn1 + nitric acid, O[N+](=O)[O-] = O=[N+]([O-])c1cc2ccoc2cn1 + water, O: -29.0 | -27.7
c1cc2ccoc2cn1 + chlorine, ClCl = Clc1cc2ccoc2cn1 + hydrogen chloride, Cl: -30.0 | -29.5
c1cc2ccoc2cn1 + chlorine, ClCl = Clc1cncc2occc12 + hydrogen chloride, Cl: -28.8 | -28.3